One bond to hydrogen stretched or pressed: calculated positions (Å) and forces (eV/Å, ±0.009); atoms in the order of the SMILES, hydrogens last

molecule,bond,relaxed length (Å),length (Å),"force on H, away from its neighbour (eV/Å)",energy above the relaxed shape (eV)
FC(F)(F)O/C=C/C=C/C=C/c1cccs1,C9–H20,1.086,1.194,-2.726,0.165
CN(C)C(=O)/C=C\[C@@H](O)C#N,O9–H21,0.973,1.070,-3.031,0.166
CC(=O)C/C=C\C(C)(C)C,C4–H15,1.084,1.302,-4.094,0.542

# FC(F)(F)O/C=C/C=C/C=C/c1cccs1

25
positions, forces
F -5.154 -1.394 -3.506 0.007 -0.006 -0.006
C -4.131 -1.992 -4.121 0.004 0.024 0.026
F -4.374 -2.021 -5.414 0.004 0.003 -0.016
F -4.086 -3.245 -3.665 -0.002 -0.013 0.001
O -2.970 -1.338 -3.928 -0.011 -0.004 0.001
C -2.563 -1.221 -2.609 0.028 0.017 -0.009
C -1.423 -0.588 -2.327 -0.055 -0.031 -0.026
C -0.945 -0.439 -0.974 0.081 0.062 -0.125
C 0.203 0.191 -0.651 1.407 0.975 -1.788
C 0.675 0.330 0.702 0.055 0.040 -0.077
C 1.822 0.956 1.034 0.021 0.007 0.046
C 2.338 1.116 2.376 -0.031 -0.003 -0.024
C 3.499 1.756 2.737 0.007 -0.011 0.013
C 3.731 1.745 4.137 -0.007 0.004 0.009
C 2.742 1.098 4.821 0.025 0.012 -0.020
S 1.528 0.501 3.771 0.002 0.000 -0.005
H -3.214 -1.664 -1.869 -0.009 -0.008 0.009
H -0.837 -0.177 -3.139 0.008 0.004 0.007
H -1.551 -0.864 -0.181 0.005 -0.001 0.026
H 0.874 0.660 -1.520 -1.532 -1.069 1.985
H 0.057 -0.103 1.484 -0.006 -0.001 -0.024
H 2.433 1.387 0.248 0.000 -0.001 -0.007
H 4.158 2.213 2.015 0.002 0.004 -0.005
H 4.588 2.194 4.614 -0.002 -0.002 -0.001
H 2.661 0.940 5.883 -0.002 0.000 0.013

# CN(C)C(=O)/C=C\[C@@H](O)C#N

21
positions, forces
C 1.538 0.727 1.390 0.004 0.031 0.009
N 1.462 0.021 0.127 -0.076 -0.021 -0.083
C 2.289 -1.167 0.018 0.012 -0.011 -0.001
C 0.424 0.151 -0.721 0.034 0.166 0.204
O 0.211 -0.649 -1.634 -0.019 -0.168 -0.161
C -0.473 1.337 -0.555 -0.004 0.011 -0.001
C -1.797 1.203 -0.462 -0.006 0.004 0.019
C -2.498 -0.142 -0.441 0.104 -0.033 -0.122
O -2.529 -0.756 -1.701 2.788 -0.233 -0.970
C -1.866 -1.009 0.588 -0.025 0.051 -0.019
N -1.337 -1.637 1.402 0.036 -0.043 0.044
H 1.230 0.071 2.206 0.003 -0.006 -0.008
H 0.884 1.593 1.383 0.003 -0.003 0.000
H 2.561 1.058 1.563 -0.010 -0.008 -0.002
H 1.875 -1.976 0.622 -0.002 0.002 0.005
H 3.290 -0.929 0.371 -0.004 -0.003 -0.004
H 2.324 -1.484 -1.018 0.006 -0.003 -0.004
H -0.026 2.322 -0.584 0.004 -0.017 0.000
H -2.426 2.083 -0.429 0.007 -0.012 -0.002
H -3.534 -0.001 -0.139 -0.030 -0.001 0.014
H -1.508 -0.825 -2.015 -2.825 0.298 1.082

# CC(=O)C/C=C\C(C)(C)C

26
positions, forces
C -2.503 -1.028 2.186 0.011 0.033 0.024
C -2.404 -0.635 0.735 0.038 -0.007 -0.301
O -2.872 -1.321 -0.147 -0.031 -0.042 0.055
C -1.693 0.671 0.416 0.346 0.203 -3.438
C -0.384 0.831 1.136 0.008 -0.008 -0.191
C 0.846 0.621 0.654 0.046 -0.006 0.028
C 1.281 0.173 -0.729 -0.001 0.008 -0.003
C 0.578 -1.118 -1.157 -0.017 -0.020 -0.011
C 1.025 1.280 -1.757 0.013 -0.014 -0.029
C 2.787 -0.096 -0.679 0.005 0.015 -0.014
H -3.163 -1.883 2.290 0.006 0.010 -0.016
H -2.867 -0.194 2.786 0.003 0.004 0.008
H -1.509 -1.284 2.556 -0.004 0.002 -0.001
H -2.366 1.475 0.732 0.017 0.022 -0.167
H -1.574 0.744 -0.878 -0.467 -0.208 4.063
H -0.455 1.148 2.172 -0.036 0.010 -0.013
H 1.661 0.806 1.349 -0.023 -0.005 -0.013
H -0.494 -0.992 -1.288 0.028 -0.010 0.010
H 0.991 -1.461 -2.107 0.015 -0.006 -0.013
H 0.735 -1.904 -0.418 0.006 -0.002 0.004
H 1.538 2.198 -1.472 0.006 0.010 0.002
H 1.395 0.970 -2.736 0.003 0.003 0.007
H -0.036 1.505 -1.856 0.043 0.014 -0.003
H 3.018 -0.879 0.045 -0.002 -0.002 0.001
H 3.334 0.804 -0.394 -0.005 -0.012 0.000
H 3.149 -0.419 -1.656 -0.009 0.005 0.015